Reaction enthalpies from bond strengths, computed (isolated molecules, 298.15 K, bond dissociation enthalpies in kJ/mol, machine-learned potential, ±1.9 kJ/mol):

CC(Cl)Cl + hydrogen bromide (Br) → CC(Cl)Br + hydrogen chloride (Cl); broken C-Cl in CC(Cl)Cl 333.1, Br-H in hydrogen bromide (Br) 364.7; formed C-Br in CC(Cl)Br 272.5, Cl-H in hydrogen chloride (Cl) 431.1; ΔH 697.8 - 703.6 = -5.8 kJ/mol

O=CCSCC(=O)O + hydrogen bromide (Br) → O=CCBr + O=C(O)CS; broken C-S in O=CCSCC(=O)O 285.8, Br-H in hydrogen bromide (Br) 364.7; formed C-Br in O=CCBr 256.4, S-H in O=C(O)CS 367.5; ΔH 650.5 - 623.9 = 26.6 kJ/mol

N#CC=CC=N + bromine (BrBr) → N#CC=CBr + N=CBr; broken C-C in N#CC=CC=N 440.2, Br-Br in bromine (BrBr) 192.5; formed C-Br in N#CC=CBr 338.3, C-Br in N=CBr 298.2; ΔH 632.7 - 636.5 = -3.8 kJ/mol

CC(C)C(O)Cl + bromine (BrBr) → bromomethane (CBr) + CC(Br)C(O)Cl; broken C-C in CC(C)C(O)Cl 368.0, Br-Br in bromine (BrBr) 192.5; formed C-Br in bromomethane (CBr) 293.5, C-Br in CC(Br)C(O)Cl 289.9; ΔH 560.5 - 583.4 = -22.9 kJ/mol

COC=CC=O + hydrogen chloride (Cl) → O=CCl + methyl vinyl ether (C=COC); broken C-C in COC=CC=O 422.8, Cl-H in hydrogen chloride (Cl) 431.1; formed C-Cl in O=CCl 347.1, C-H in methyl vinyl ether (C=COC) 472.5; ΔH 853.9 - 819.6 = 34.3 kJ/mol